# Reaction energies (computed, isolated molecules, 298.15 K, machine-learned potential, ±4 kJ/mol)

reaction: ΔH (kJ/mol)
O=C1OC(F)CC1Cc1ccccc1 + chlorine (ClCl) -> O=C1OC(F)CC1C(Cl)c1ccccc1 + hydrogen chloride (Cl): -117.7